**Computed isomers (isolated molecules, 298.15 K)**

C9H10O2 (±0.2 kcal/mol)

isomer,relative enthalpy (kcal/mol)
C#C/C(=C/OC(C)=O)C1CC1,2.1
C#C/C(=C\OC(C)=O)C1CC1,0.0

C9H10O3 (±0.2 kcal/mol)

isomer,relative enthalpy (kcal/mol)
C#C/C=C\[C@H](OC=C)OC(C)=O,0.0
C#C/C=C/[C@H](OC=C)OC(C)=O,0.0

C11H15NO2 (±0.6 kcal/mol)

isomer,relative enthalpy (kcal/mol)
CCCC(=O)Nc1cccc(OC)c1,11.9
CCNC(=O)OCCc1ccccc1,0.0
CN(C)[C@H]1CC[C@H](c2ccco2)C1=O,44.1

C8H16F2N2O (±0.2 kcal/mol)

isomer,relative enthalpy (kcal/mol)
NC[C@H]1CC[C@H](C(F)F)OCNC1,0.0
NC[C@H]1CC[C@@H](C(F)F)OCNC1,1.4

C11H17P (±0.5 kcal/mol)

isomer,relative enthalpy (kcal/mol)
CC(C)c1ccccc1P(C)C,0.8
C[C@H](CP(C)C)c1ccccc1,0.0

C14H12ClN3O5 (±0.3 kcal/mol)

isomer,relative enthalpy (kcal/mol)
N#C[C@H]1CC[C@@](Nc2ccc(C=O)c([N+](=O)[O-])c2Cl)(C(=O)O)C1,0.1
N#C[C@H]1CC[C@](Nc2ccc(C=O)c([N+](=O)[O-])c2Cl)(C(=O)O)C1,0.0

C13H9N7O3S (±1 kcal/mol)

isomer,relative enthalpy (kcal/mol)
N#Cc1nonc1Cc1ccc(S(=O)(=O)Nc2ccncn2)cn1,18.8
O=C(O[C@H](Sc1nccnn1)c1ccc(O)nn1)c1cncnc1,0.0

C9H13N5S2 (±0.7 kcal/mol)

isomer,relative enthalpy (kcal/mol)
CC(C)(C)c1c(NN)nc(S)c2nnsc12,0.0
CN(CC(C)(C)c1ccsn1)c1nnns1,0.3